**Calculated proton affinities (isolated molecules, 298.15 K, ±0.5 kcal/mol)**

**CC(=S)OCO**

{"ion_formed": "CC(=[SH+])OCO", "atom": "S", "proton_affinity_kcal_per_mol": 200.9}
{"ion_formed": "CC(=S)[OH+]CO", "atom": "O", "proton_affinity_kcal_per_mol": 174.6}

**FCC=CS**

{"ion_formed": "FCC=C[SH2+]", "atom": "S", "proton_affinity_kcal_per_mol": 185.7}

**benzoic acid, O=C(O)c1ccccc1**

{"ion_formed": "OC(=[OH+])c1ccccc1", "atom": "O", "proton_affinity_kcal_per_mol": 196.9}

**NCC(O)C(O)CC=O**

{"ion_formed": "[NH3+]CC(O)C(O)CC=O", "atom": "N", "proton_affinity_kcal_per_mol": 227.9}
{"ion_formed": "NCC(O)C(O)CC=[OH+]", "atom": "O", "proton_affinity_kcal_per_mol": 208.6}

**CC(N)C(=O)NCS**

{"ion_formed": "CC([NH3+])C(=O)NCS", "atom": "N", "proton_affinity_kcal_per_mol": 219.6}
{"ion_formed": "CC(N)C(=[OH+])NCS", "atom": "O", "proton_affinity_kcal_per_mol": 217.5}